Reaction enthalpies from bond strengths, computed (isolated molecules, 298.15 K, bond dissociation enthalpies in kJ/mol, ±3 kJ/mol)

C#CN(C(=O)c1nccc(C(C)=O)n1)C1CCCCCC1C(F)F + F (hydrogen fluoride) → CC(=O)c1ccnc(F)n1 + C#CN(C=O)C1CCCCCC1C(F)F; broken C-C in C#CN(C(=O)c1nccc(C(C)=O)n1)C1CCCCCC1C(F)F 400.0, F-H in F (hydrogen fluoride) 570.3; formed C-F in CC(=O)c1ccnc(F)n1 541.0, C-H in C#CN(C=O)C1CCCCCC1C(F)F 402.5; ΔH 970.3 - 943.5 = 26.8 kJ/mol